**Geometry, computed (gas phase, Å, at the energy minimum)**

24
C13H9ClO
C 0.164 -1.782 0.773
H -0.533 -2.279 1.443
C 0.695 3.337 1.413
H -2.380 2.928 0.030
C 0.233 0.994 1.037
C -1.416 2.659 0.436
H -1.570 -3.701 -0.741
H -0.976 -3.619 -3.423
C -1.017 1.331 0.516
H 2.054 1.751 1.887
H -1.673 0.545 0.166
O 0.807 -1.615 -1.554
C -0.521 -3.051 -2.631
H 1.346 4.127 1.756
H 2.492 -1.652 1.562
C 1.085 2.009 1.484
C 0.473 -2.143 -2.765
C -0.831 -3.094 -1.232
C 0.631 -0.390 1.096
Cl -1.040 5.307 0.790
H 1.028 -1.772 -3.607
C 0.002 -2.206 -0.628
C -0.554 3.650 0.887
C 1.501 -1.332 1.302

Structure: Clc1ccc(C2=C[C@@H]2c2ccco2)cc1